Electron affinities of radicals (calculated, gas phase, 298.15 K, ±0.4 kcal/mol):

radical: anion | electron affinity (kcal/mol)
- C=CCPC[O]: C=CCPC[O-] | 48.0
- C=CP[CH]C(N)=O: C=CP[CH-]C(N)=O | 49.8
- C=CPCCC[O]: C=CPCCC[O-] | 50.7
- C=CPC[S]: C=CPC[S-] | 51.8
- C=CCPC[S]: C=CCPC[S-] | 52.6
- C=CPCC([NH])=O: C=CPCC([NH-])=O | 70.0